# Enthalpies of isomers (calculated, isolated molecules, 298.15 K)

## C12H17NO3 (±0.011 eV)

| isomer | ΔH relative to the lowest isomer listed (eV) |
| --- | --- |
| c1nc(OC[C@]23CCCC[C@H]2CCO3)co1 | 0.000 |
| c1nc(OC[C@]23CCCC[C@@H]2CCO3)co1 | 0.183 |

## C8H11NO4 (±0.02 eV)

| isomer | ΔH relative to the lowest isomer listed (eV) |
| --- | --- |
| CC(=O)N/C=C\C(=O)CCC(=O)O | 0.000 |
| COC(=O)C[C@H](CC#N)OC(C)=O | 0.582 |
| CC(=O)C[C@H]1C(=O)N[C@H]1OC(C)=O | 0.700 |
| CC(=O)OCC(=O)C[C@H](O)CC#N | 0.953 |
| C=CC/C=N/OC(=O)COC(C)=O | 2.889 |
| CC(=O)[C@H]1CCC(=O)[C@H]([N+](=O)[O-])C1 | 3.553 |